Reaction thermochemistry, calculated (isolated molecules, 298.15 K, ±0.6 to 1.2 kcal/mol):

| reaction | type | ΔH (kcal/mol) | ΔG (kcal/mol) |
| --- | --- | --- | --- |
| CC1CCC(F)SC1 + ClCl -> CC1CSC(F)C(Cl)C1 + Cl | chlorination of a saturated carbon | -29.5 | -28.9 |
| CC1CCC(F)SC1 + OO -> CC1CCC(F)S(=O)C1 + O | oxidation of the sulfur atom with hydrogen peroxide | -49.4 | -47.9 |
| CC1CCC(N(C)C(=O)C(Nc2snnc2Br)c2nnco2)S1 + C -> CC1CCC(N(C)C(=O)CNc2snnc2Br)S1 + Cc1nnco1 | exchange of groups with methane | -1.0 | -4.2 |
| CC1CCC(N(C)C(=O)C(Nc2snnc2Br)c2nnco2)S1 + OO -> CC1CCC(N(C)C(=O)C(Nc2snnc2Br)c2nnco2)S1=O + O | oxidation of the sulfur atom with hydrogen peroxide | -49.5 | -48.0 |
| CC1CCC(N)(O)O1 + ClCl -> CC1CC(Cl)C(N)(O)O1 + Cl | chlorination of a saturated carbon | -30.5 | -29.8 |
| CC1CCC(N)(O)O1 + ClCl -> NC1(O)CCC(CCl)O1 + Cl | chlorination of a saturated carbon | -28.5 | -27.9 |
| CC1CCC(N)SC1 + ClCl -> CC1CSC(N)C(Cl)C1 + Cl | chlorination of a saturated carbon | -31.7 | -30.9 |
| CC1CCC(N)SC1 + OO -> CC1CCC(N)S(=O)C1 + O | oxidation of the sulfur atom with hydrogen peroxide | -53.2 | -51.8 |
| CC1CCC(NC(=O)Nc2ccccc2)CC1S(N)(=O)=O + O -> CC1CCC(NC(=O)O)CC1S(N)(=O)=O + Nc1ccccc1 | hydrolysis of the C(=O)-N bond | 0.0 | -3.5 |
| CC1CCC(NC(=O)Nc2ccccc2)CC1S(N)(=O)=O + ClCl -> NS(=O)(=O)C1CC(NC(=O)Nc2ccccc2)CCC1CCl + Cl | chlorination of a saturated carbon | -27.7 | -28.0 |
| CC1CCC(NO)C([N+](=O)[O-])CC1 + ClCl -> CC1CCC(NO)C([N+](=O)[O-])C(Cl)C1 + Cl | chlorination of a saturated carbon | -27.2 | -27.0 |
| CC1CCC(NO)C([N+](=O)[O-])CC1 + 3 [H][H] -> CC1CCC(N)C(NO)CC1 + 2 O | reduction of the nitro group with hydrogen | -100.8 | -97.5 |
| CC1CCC(O)NC1S(C)(=O)=O -> CC1CCC(=O)NC1S(C)(=O)=O + [H][H] | loss of hydrogen from the alcohol | 3.7 | -6.6 |
| CC1CCC(O)NC1S(C)(=O)=O + ClCl -> CC1CCC(O)NC1S(=O)(=O)CCl + Cl | chlorination of a saturated carbon | -22.9 | -23.2 |
| CC1CCC(S)C1CO -> C=C1C(C)CCC1S + O | loss of water | 7.6 | -3.3 |
| CC1CCC(S)C1CO + ClCl -> CC1CCC(S)(Cl)C1CO + Cl | chlorination of a saturated carbon | -30.2 | -29.0 |